Computed electron affinities of radicals (gas phase, 298.15 K, ±0.5 kcal/mol):

| radical | anion | electron affinity (kcal/mol) |
| --- | --- | --- |
| [CH2]C(=O)OC1C=CC1 | [CH2-]C(=O)OC1C=CC1 | 41.1 |
| C=CCC1[CH]C(=O)OC1 | C=CCC1[CH-]C(=O)OC1 | 43.6 |
| [NH]C(CC=O)CCO | [NH-]C(CC=O)CCO | 44.1 |
| O=C(O)[CH]C1COOC1 | O=C(O)[CH-]C1COOC1 | 49.4 |
| NC([CH]C=O)CCO | NC([CH-]C=O)CCO | 55.6 |
| NC(CC=O)CC[O] | NC(CC=O)CC[O-] | 56.3 |
| [O]C(=O)CC1COOC1 | O=C([O-])CC1COOC1 | 86.6 |